Relaxed molecules: calculated positions (nm); atoms in the order of the SMILES, hydrogens last

O1: at (0.0016, 0.1711, 0.0429)
C2: at (0.0175, 0.0841, -0.0357)
F3: at (0.0566, 0.1090, -0.1613)
C4: at (-0.0018, -0.0625, -0.0119)
O5: at (-0.0418, -0.0878, 0.1195)
H6: at (0.0925, -0.1128, -0.0346)
H7: at (-0.0763, -0.0983, -0.0834)
H8: at (-0.0485, -0.0030, 0.1646)

Bonds of each atom but hydrogen, with their lengths:
O1: C2 0.1183
C2: O1 0.1183, F3 0.1339, C4 0.1498
F3: C2 0.1339
C4: C2 0.1498, O5 0.1397, H6 0.1093, H7 0.1093
O5: C4 0.1397, H8 0.0963

Double bond: O1=C2

SMILES: O=C(F)CO

N1: at (0.1236, 0.0624, -0.2499)
C2: at (0.0619, 0.0064, -0.1696)
C3: at (-0.0188, -0.0600, -0.0663)
C4: at (0.0530, -0.0641, 0.0707)
C5: at (-0.0274, 0.0628, 0.1043)
N6: at (-0.1211, 0.0274, -0.0052)
H7: at (-0.0573, -0.1536, -0.1062)
H8: at (0.1613, -0.0573, 0.0698)
H9: at (0.0204, -0.1501, 0.1283)
H10: at (0.0302, 0.1535, 0.0849)
H11: at (-0.0738, 0.0688, 0.2023)
H12: at (-0.1518, 0.1042, -0.0635)

Bonds of each atom but hydrogen, with their lengths:
N1: C2 0.1157
C2: N1 0.1157, C3 0.1469
C3: C2 0.1469, C4 0.1547, N6 0.1478, H7 0.1088
C4: C3 0.1547, C5 0.1539, H8 0.1085, H9 0.1085
C5: C4 0.1539, N6 0.1484, H10 0.1092, H11 0.1086
N6: C3 0.1478, C5 0.1484, H12 0.1012

Triple bond: N1#C2

SMILES: N#C[C@H]1CCN1

C1: at (-0.3632, -0.0143, -0.1453)
C2: at (-0.2630, -0.0143, -0.0559)
C3: at (-0.1694, -0.1309, -0.0451)
C4: at (-0.2459, 0.1062, 0.0251)
C5: at (-0.1637, 0.1308, 0.1288)
C6: at (-0.0753, 0.0359, 0.2010)
O7: at (-0.1126, -0.0718, 0.2423)
C8: at (0.0691, 0.0809, 0.2206)
C9: at (0.1468, 0.0389, 0.0987)
C10: at (0.1943, -0.0919, 0.0883)
C11: at (0.2590, -0.1348, -0.0266)
C12: at (0.2762, -0.0464, -0.1334)
C13: at (0.3426, -0.0901, -0.2527)
N14: at (0.3961, -0.1254, -0.3492)
C15: at (0.2290, 0.0846, -0.1242)
C16: at (0.1646, 0.1264, -0.0085)
H17: at (-0.3812, -0.0996, -0.2093)
H18: at (-0.4294, 0.0706, -0.1554)
H19: at (-0.1881, -0.2009, -0.1262)
H20: at (-0.0656, -0.0979, -0.0515)
H21: at (-0.1810, -0.1826, 0.0500)
H22: at (-0.3065, 0.1900, -0.0078)
H23: at (-0.1597, 0.2324, 0.1665)
H24: at (0.0740, 0.1889, 0.2332)
H25: at (0.1078, 0.0317, 0.3097)
H26: at (0.1792, -0.1605, 0.1704)
H27: at (0.2957, -0.2360, -0.0346)
H28: at (0.2428, 0.1524, -0.2071)
H29: at (0.1276, 0.2277, -0.0016)

Bonds of each atom but hydrogen, with their lengths:
C1: C2 0.1343, H17 0.1081, H18 0.1081
C2: C1 0.1343, C3 0.1499, C4 0.1462
C3: C2 0.1499, H19 0.1088, H20 0.1091, H21 0.1089
C4: C2 0.1462, C5 0.1346, H22 0.1085
C5: C4 0.1346, C6 0.1484, H23 0.1084
C6: C5 0.1484, O7 0.1212, C8 0.1525
O7: C6 0.1212
C8: C6 0.1525, C9 0.1505, H24 0.1088, H25 0.1089
C9: C8 0.1505, C10 0.1395, C16 0.1395
C10: C9 0.1395, C11 0.1387, H26 0.1080
C11: C10 0.1387, C12 0.1397, H27 0.1079
C12: C11 0.1397, C13 0.1434, C15 0.1395
C13: C12 0.1434, N14 0.1158
N14: C13 0.1158
C15: C12 0.1395, C16 0.1389, H28 0.1080
C16: C9 0.1395, C15 0.1389, H29 0.1081

Double bonds: C1=C2, C4=C5, C6=O7
Triple bond: C13#N14
Aromatic bonds: C9:C10, C9:C16, C10:C11, C11:C12, C12:C15, C15:C16

SMILES: C=C(C)/C=C\C(=O)Cc1ccc(C#N)cc1